A relaxed molecule, computed positions (Å). Atoms in no particular order

11
C3H5BrO2
H -0.330 -0.383 1.384
H 0.539 1.974 1.570
H -0.956 0.197 -1.286
H 1.432 -0.347 1.375
C -0.532 -0.793 -1.161
Br -1.982 -1.861 -0.340
O 0.618 -0.810 -0.407
C 0.546 -0.087 0.794
H -0.322 -1.277 -2.104
O 0.470 1.976 -0.443
C 0.518 1.411 0.619

Bonds of each atom but hydrogen, with their lengths:
C5: H3 1.084, Br6 1.979, O7 1.375, H9 1.081
Br6: C5 1.979
O7: C5 1.375, C8 1.404
C8: H1 1.097, H4 1.091, O7 1.404, C11 1.508
O10: C11 1.204
C11: H2 1.105, C8 1.508, O10 1.204

Double bond: O10=C11

SMILES: O=CCOCBr

Atoms in the order of the SMILES: O10, C11, C8, O7, C5, Br6